Conformers (computed, gas phase, atoms numbered as in the SMILES, hydrogens last, ±0.004 eV)

N#CCC(C(=O)O)C(=O)O:

| conformer | shape | ΔE (eV) |
| --- | --- | --- |
| 1 | C2-C3-C4-C5 67°; C3-C4-C5-O6 46°; C4-C5-O7-H14 -180°; C3-C4-C8-O9 10°; C4-C8-O10-H15 -180° | 0.000 |
| 2 | C2-C3-C4-C5 -59°; C3-C4-C5-O6 126°; C4-C5-O7-H14 180°; C3-C4-C8-O9 -9°; C4-C8-O10-H15 179° | 0.034 |
| 3 | C2-C3-C4-C5 69°; C3-C4-C5-O6 22°; C4-C5-O7-H14 -177°; C3-C4-C8-O9 -116°; C4-C8-O10-H15 -180° | 0.038 |
| 4 | C2-C3-C4-C5 69°; C3-C4-C5-O6 179°; C4-C5-O7-H14 -179°; C3-C4-C8-O9 12°; C4-C8-O10-H15 10°; hydrogen bond O10-H···O6 1.84 Å | 0.039 |
| 5 | C2-C3-C4-C5 -50°; C3-C4-C5-O6 119°; C4-C5-O7-H14 177°; C3-C4-C8-O9 -11°; C4-C8-O10-H15 177° | 0.087 |

O=C(NCl)NCO:

| conformer | shape | ΔE (eV) |
| --- | --- | --- |
| 1 | O1-C2-N3-Cl4 -158°; O1-C2-N5-C6 6°; C2-N5-C6-O7 64°; N5-C6-O7-H12 -69° | 0.000 |
| 2 | O1-C2-N3-Cl4 13°; O1-C2-N5-C6 7°; C2-N5-C6-O7 64°; N5-C6-O7-H12 -69° | 0.103 |
| 3 | O1-C2-N3-Cl4 22°; O1-C2-N5-C6 -8°; C2-N5-C6-O7 -65°; N5-C6-O7-H12 70° | 0.155 |
| 4 | O1-C2-N3-Cl4 14°; O1-C2-N5-C6 165°; C2-N5-C6-O7 72°; N5-C6-O7-H12 60°; hydrogen bond N3-H···O7 2.15 Å | 0.163 |